Tautomers (calculated, gas phase, 298.15 K, ±0.4 to 0.8 kcal/mol):

| tautomer A | tautomer B | ΔH (A to B) (kcal/mol) | ΔG (A to B) (kcal/mol) |
| --- | --- | --- | --- |
| O=C(O)C1CCCOCC1 | OC(O)=C1CCCOCC1 | 24.0 | 23.4 |
| NCCC(C=O)=NO | NCCC(=CO)N=O | 11.0 | 12.2 |
| NCCC(C=O)=NO | NCCC(C=O)N=O | 20.8 | 20.2 |
| CC(=O)OCNc1cccc(N)c1 | C=C(O)OCNc1cccc(N)c1 | 27.4 | 28.0 |
| COC(=O)CNc1cccc(C(F)(F)F)c1 | COC(O)C=Nc1cccc(C(F)(F)F)c1 | 22.9 | 23.1 |
| COC(=O)CNc1cccc(C(F)(F)F)c1 | COC(O)=CNc1cccc(C(F)(F)F)c1 | 23.4 | 24.1 |
| C=Cc1ccncc1O | C=CC1C=CN=CC1=O | 25.3 | 25.1 |
| C=CC1C(=O)NC1CCO | C=CC1=C(O)NC1CCO | 23.7 | 24.5 |
| C=CC1C(=O)NC1CCO | C=CC1C(O)=NC1CCO | 14.3 | 15.1 |
| CN(C)c1cc(C(C)(C)C)[nH]n1 | CN(C)c1cc(C(C)(C)C)n[nH]1 | 2.0 | 1.9 |
| C=CC(CC(C=C)c1ccc(C#N)cc1)C(C)=O | C=CC(CC(C=C)c1ccc(C#N)cc1)=C(C)O | 7.4 | 7.9 |
| C=CC(CC(C=C)c1ccc(C#N)cc1)C(C)=O | C=CC(CC(=CC)C(=C)O)c1ccc(C#N)cc1 | 6.6 | 7.3 |
| C=CC(CC(C=C)c1ccc(C#N)cc1)C(C)=O | C=CC(CC(C=C)c1ccc(C#N)cc1)C(=C)O | 12.7 | 13.2 |
| C=CC(CC(C=C)c1ccc(C#N)cc1)C(C)=O | C=CC(CC(=CC)C(C)=O)c1ccc(C#N)cc1 | -6.0 | -5.7 |